Computed conformers (gas phase, atoms numbered as in the SMILES, hydrogens last, ±0.4 kJ/mol)

C#C/C(Cc1ccc([N+](=O)[O-])cc1)=N\O:

conformer: shape | energy above the lowest (kJ/mol)
1: C2-C3-C4-C5 -65°; C3-C4-C5-C6 108°; C7-C8-N9-O10 180°; C3-N14-O15-H23 -179° | 0.0
2: C2-C3-C4-C5 -66°; C3-C4-C5-C6 95°; C7-C8-N9-O10 179°; C3-N14-O15-H23 -180° | 0.3
3: C2-C3-C4-C5 180°; C3-C4-C5-C6 -85°; C7-C8-N9-O10 0°; C3-N14-O15-H23 180° | 5.2

C#CC/C(=N/O)NC(C)=O:

1: C2-C3-C4-N5 114°; C4-N5-O6-H14 178°; C3-C4-N7-C8 -19°; C4-N7-C8-C9 -179° | 0.0
2: C2-C3-C4-N5 -1°; C4-N5-O6-H14 -179°; C3-C4-N7-C8 0°; C4-N7-C8-C9 -177° | 4.1
3: C2-C3-C4-N5 114°; C4-N5-O6-H14 177°; C3-C4-N7-C8 -20°; C4-N7-C8-C9 -4° | 13.1
4: C2-C3-C4-N5 127°; C4-N5-O6-H14 175°; C3-C4-N7-C8 -130°; C4-N7-C8-C9 5° | 22.5
5: C2-C3-C4-N5 0°; C4-N5-O6-H14 -180°; C3-C4-N7-C8 0°; C4-N7-C8-C9 1° | 25.9

C#CC/C(=N\O)P(C)C:

1: C2-C3-C4-N5 177°; C4-N5-O6-H13 -180°; C3-C4-P7-C8 -74° | 0.0
2: C2-C3-C4-N5 83°; C4-N5-O6-H13 179°; C3-C4-P7-C8 167° | 0.9
3: C2-C3-C4-N5 -84°; C4-N5-O6-H13 180°; C3-C4-P7-C8 176° | 5.1

C#CC/C(=N/O)c1ccc(C)cc1:

1: C2-C3-C4-N5 125°; C4-N5-O6-H17 -177°; C3-C4-C7-C8 -37° | 0.0
2: C2-C3-C4-N5 126°; C4-N5-O6-H17 -176°; C3-C4-C7-C8 -38° | 0.1
3: C2-C3-C4-N5 98°; C4-N5-O6-H17 176°; C3-C4-C7-C8 33° | 1.6

C#CC/C(=N/O)c1ccc(OC)cc1:

1: C2-C3-C4-N5 125°; C4-N5-O6-H18 -176°; C3-C4-C7-C8 147°; C9-C10-O11-C12 -1° | 0.0
2: C2-C3-C4-N5 -126°; C4-N5-O6-H18 177°; C3-C4-C7-C8 -145°; C9-C10-O11-C12 179° | 0.1
3: C2-C3-C4-N5 123°; C4-N5-O6-H18 -177°; C3-C4-C7-C8 140°; C9-C10-O11-C12 -180° | 0.2
4: C2-C3-C4-N5 99°; C4-N5-O6-H18 176°; C3-C4-C7-C8 27°; C9-C10-O11-C12 180° | 1.4

C#CC/C(=N\O)c1ccc(OC)cc1:

1: C2-C3-C4-N5 98°; C4-N5-O6-H18 -180°; C3-C4-C7-C8 -165°; C9-C10-O11-C12 -179° | 0.0
2: C2-C3-C4-N5 95°; C4-N5-O6-H18 -180°; C3-C4-C7-C8 20°; C9-C10-O11-C12 180° | 0.8
3: C2-C3-C4-N5 -117°; C4-N5-O6-H18 -179°; C3-C4-C7-C8 -169°; C9-C10-O11-C12 -1° | 1.9